Distorted molecules: calculated forces (kcal/mol/Å, ±0.2) and positions (Å); atoms in the order of the SMILES, hydrogens last

C[Si](C)(C)C/C(C#N)=N/O:

Energy above the relaxed shape: 233.6 kcal/mol

| atom | Fx (kcal/mol/Å) | Fy (kcal/mol/Å) | Fz (kcal/mol/Å) | x (Å) | y (Å) | z (Å) |
| --- | --- | --- | --- | --- | --- | --- |
| C1 | -213.3 | 66.5 | 297.2 | 1.399 | 1.033 | 1.129 |
| Si2 | 5.7 | 29.1 | -36.5 | -0.095 | -0.003 | 0.931 |
| C3 | -29.4 | -54.6 | 123.2 | -1.233 | 0.061 | 2.304 |
| C4 | 20.6 | -129.6 | 41.6 | 0.402 | -1.673 | 0.541 |
| C5 | -13.1 | 8.6 | 64.6 | -0.973 | 0.673 | -0.565 |
| C6 | 95.0 | 117.6 | 22.9 | -0.495 | 0.357 | -1.852 |
| C7 | 255.6 | 189.0 | -81.6 | 0.606 | 1.210 | -2.152 |
| N8 | -226.8 | -157.7 | 64.6 | 1.733 | 1.994 | -2.466 |
| N9 | -293.4 | -102.9 | 387.2 | -0.659 | -0.525 | -2.677 |
| O10 | 191.2 | -77.5 | -517.3 | -0.196 | -0.531 | -3.664 |
| H11 | 249.6 | -40.0 | -252.0 | 2.021 | 0.955 | 0.539 |
| H12 | -27.8 | 30.9 | -41.8 | 1.929 | 0.633 | 2.135 |
| H13 | 5.4 | -54.6 | 10.4 | 1.186 | 2.198 | 1.162 |
| H14 | -40.8 | 22.7 | -68.8 | -0.558 | -0.418 | 3.337 |
| H15 | -1.6 | -36.2 | -34.2 | -1.521 | 1.046 | 2.841 |
| H16 | 53.7 | 64.4 | 11.0 | -2.150 | -0.802 | 2.175 |
| H17 | -16.0 | 8.0 | 24.2 | 1.083 | -1.839 | -0.346 |
| H18 | -17.0 | 29.8 | -53.2 | 0.976 | -2.115 | 1.533 |
| H19 | 27.0 | 57.0 | -9.8 | -0.379 | -2.593 | 0.534 |
| H20 | -90.4 | -54.6 | 11.2 | -1.912 | 0.331 | -0.549 |
| H21 | 26.6 | 14.6 | -23.1 | -1.308 | 1.678 | -0.277 |
| H22 | 39.1 | 69.8 | 60.3 | -0.616 | -1.376 | -4.358 |

O=[N+]([O-])c1ccc([C@H]2CC[C@@H]2[C@H]2CO2)cc1:

Energy above the relaxed shape: 14.1 kcal/mol

| atom | Fx (kcal/mol/Å) | Fy (kcal/mol/Å) | Fz (kcal/mol/Å) | x (Å) | y (Å) | z (Å) |
| --- | --- | --- | --- | --- | --- | --- |
| O1 | 0.1 | 0.1 | 0.0 | -0.843 | 4.973 | -1.825 |
| N2 | 0.2 | -0.2 | -0.2 | -1.503 | 4.284 | -1.062 |
| O3 | -0.1 | 0.0 | 0.2 | -2.613 | 4.577 | -0.641 |
| C4 | -0.8 | 0.3 | 0.4 | -0.922 | 3.011 | -0.619 |
| C5 | 1.1 | -0.9 | -0.3 | -1.648 | 2.210 | 0.250 |
| C6 | -0.3 | 0.5 | -0.3 | -1.093 | 1.006 | 0.659 |
| C7 | 0.0 | -0.8 | 2.1 | 0.168 | 0.601 | 0.211 |
| C8 | 18.5 | -0.5 | 15.8 | 0.762 | -0.700 | 0.646 |
| C9 | -206.5 | -48.7 | -97.3 | 1.005 | -1.001 | 2.212 |
| C10 | 20.9 | 14.1 | 8.3 | 0.596 | -2.506 | 1.812 |
| C11 | 5.3 | 11.2 | 17.3 | -0.050 | -2.013 | 0.497 |
| C12 | 1.8 | 0.6 | 1.3 | 0.137 | -2.835 | -0.738 |
| C13 | 0.1 | 1.1 | -0.4 | 0.504 | -2.239 | -2.020 |
| O14 | -0.3 | -0.3 | -0.1 | 1.477 | -2.931 | -1.230 |
| C15 | 0.9 | 0.8 | -0.6 | 0.867 | 1.440 | -0.659 |
| C16 | 0.6 | -0.1 | -0.3 | 0.332 | 2.650 | -1.082 |
| H17 | -0.8 | 0.3 | 0.3 | -2.619 | 2.532 | 0.586 |
| H18 | 0.2 | -0.2 | 0.0 | -1.653 | 0.376 | 1.337 |
| H19 | -1.0 | 0.2 | -4.6 | 1.730 | -0.848 | 0.166 |
| H20 | 34.7 | -5.7 | -4.3 | 0.073 | -0.585 | 2.720 |
| H21 | 127.1 | 31.6 | 63.0 | 1.834 | -0.787 | 2.637 |
| H22 | 0.8 | 1.9 | 1.1 | -0.020 | -3.079 | 2.501 |
| H23 | -1.8 | -4.3 | -1.7 | 1.514 | -3.051 | 1.597 |
| H24 | 0.1 | -0.3 | -0.4 | -1.115 | -1.819 | 0.647 |
| H25 | -0.2 | 0.0 | 0.3 | -0.395 | -3.781 | -0.758 |
| H26 | 0.0 | -0.7 | 0.0 | 0.645 | -1.165 | -2.079 |
| H27 | 0.0 | -0.1 | 0.1 | 0.231 | -2.733 | -2.943 |
| H28 | -0.3 | 0.0 | 0.1 | 1.846 | 1.141 | -1.010 |
| H29 | -0.3 | -0.1 | 0.1 | 0.865 | 3.304 | -1.754 |